Bond dissociation enthalpy by substituent, calculated (gas phase, 298.15 K, ±0.6 kcal/mol):

substituent: molecule; product; bond dissociation enthalpy (kcal/mol)
- hydroxy: O=C(CO)Nc1cccc(C(=O)O)c1; O=C(CO)Nc1[c]c(C(=O)O)ccc1 + [H]; 114.4
- tert-butyl: CC(C)(C)CC(=O)Nc1cccc(C(=O)O)c1; CC(C)(C)CC(=O)Nc1[c]c(C(=O)O)ccc1 + [H]; 114.4
- cyclopropyl: O=C(CC1CC1)Nc1cccc(C(=O)O)c1; O=C(CC1CC1)Nc1[c]c(C(=O)O)ccc1 + [H]; 114.4
- H: CC(=O)Nc1cccc(C(=O)O)c1; CC(=O)Nc1[c]c(C(=O)O)ccc1 + [H]; 114.4
- vinyl: C=CCC(=O)Nc1cccc(C(=O)O)c1; C=CCC(=O)Nc1[c]c(C(=O)O)ccc1 + [H]; 114.6
- methoxy: COCC(=O)Nc1cccc(C(=O)O)c1; COCC(=O)Nc1[c]c(C(=O)O)ccc1 + [H]; 114.6
- amino: NCC(=O)Nc1cccc(C(=O)O)c1; NCC(=O)Nc1[c]c(C(=O)O)ccc1 + [H]; 114.6
- dimethylamino: CN(C)CC(=O)Nc1cccc(C(=O)O)c1; CN(C)CC(=O)Nc1[c]c(C(=O)O)ccc1 + [H]; 114.6
- aminomethyl: NCCC(=O)Nc1cccc(C(=O)O)c1; NCCC(=O)Nc1[c]c(C(=O)O)ccc1 + [H]; 114.6
- ethynyl: C#CCC(=O)Nc1cccc(C(=O)O)c1; C#CCC(=O)Nc1[c]c(C(=O)O)ccc1 + [H]; 114.6
- acetoxy: CC(=O)OCC(=O)Nc1cccc(C(=O)O)c1; CC(=O)OCC(=O)Nc1[c]c(C(=O)O)ccc1 + [H]; 114.7
- fluoro: O=C(CF)Nc1cccc(C(=O)O)c1; O=C(CF)Nc1[c]c(C(=O)O)ccc1 + [H]; 114.7
- chloro: O=C(CCl)Nc1cccc(C(=O)O)c1; O=C(CCl)Nc1[c]c(C(=O)O)ccc1 + [H]; 114.7
- formyl: O=CCC(=O)Nc1cccc(C(=O)O)c1; O=CCC(=O)Nc1[c]c(C(=O)O)ccc1 + [H]; 114.7
- bromo: O=C(CBr)Nc1cccc(C(=O)O)c1; O=C(CBr)Nc1[c]c(C(=O)O)ccc1 + [H]; 114.7
- carboxy: O=C(O)CC(=O)Nc1cccc(C(=O)O)c1; O=C(O)CC(=O)Nc1[c]c(C(=O)O)ccc1 + [H]; 114.8
- carbamoyl: NC(=O)CC(=O)Nc1cccc(C(=O)O)c1; NC(=O)CC(=O)Nc1[c]c(C(=O)O)ccc1 + [H]; 114.8
- nitro: O=C(C[N+](=O)[O-])Nc1cccc(C(=O)O)c1; O=C(C[N+](=O)[O-])Nc1[c]c(C(=O)O)ccc1 + [H]; 114.8
- methylsulfonyl: CS(=O)(=O)CC(=O)Nc1cccc(C(=O)O)c1; CS(=O)(=O)CC(=O)Nc1[c]c(C(=O)O)ccc1 + [H]; 114.9
- acetamido: CC(=O)NCC(=O)Nc1cccc(C(=O)O)c1; CC(=O)NCC(=O)Nc1[c]c(C(=O)O)ccc1 + [H]; 114.9